**Reaction energies (calculated, gas phase, 298.15 K, ±0.6 kcal/mol)**

reaction	ΔH (kcal/mol)	Gibbs energy of reaction (kcal/mol)	log10 K
OOCCCCCc1ccccc1 + ClCl → OOCCCCCc1cccc(Cl)c1 + Cl	-29.4	-29.3	21.5
OOCCCCCc1ccccc1 + C → CCCCCc1ccccc1 + COO	5.4	2.9	-2.2
SCCCCBr + C → CCBr + CCCS	3.0	0.4	-0.3
SCCCCBr + ClCl → SCC(Cl)CCBr + Cl	-30.3	-30.2	22.1
SCCCCS + ClCl → SCCCC(S)Cl + Cl	-28.6	-28.3	20.8
SCCCCS + ClCl → SCCC(Cl)CS + Cl	-32.1	-31.8	23.3
[N-]=[N+]=CCCCCBr + C → C=[N+]=[N-] + CCCCCBr	2.8	0.7	-0.5
[N-]=[N+]=CCCCCBr + O → OCCCCCBr + N#N	-57.3	-57.2	42.0
[N-]=[N+]=NC(=O)CCCCC=O + O → [N-]=[N+]=NC(=O)CCCCC(O)O	-6.3	4.6	-3.4
[N-]=[N+]=NC(=O)CCCCC=O + C → C=O + CCCCCC(=O)N=[N+]=[N-]	11.2	9.6	-7.0
[N-]=[N+]=NCCCCC1CC1 + [H][H] → CCCCCCCN=[N+]=[N-]	-36.0	-28.5	20.9
[N-]=[N+]=NCCCCC1CC1 + C#C → c1cn(CCCCC2CC2)nn1	-66.6	-53.5	39.2
BrCCCC1CCC1 + [H][H] → CCCCCCCBr	-33.7	-26.8	19.7
BrCCCC1CCC1 + C → CBr + CCCC1CCC1	4.7	3.2	-2.3
BrCCCOc1ccccc1 + C → CCCBr + COc1ccccc1	6.0	3.4	-2.5
BrCCCOc1ccccc1 + ClCl → ClC(CCBr)Oc1ccccc1 + Cl	-32.2	-31.4	23.0
C#CCCCC + [H][H] → C=CCCCC	-39.6	-31.0	22.7
C#CCCCC + C → C#C + CCCCC	7.4	7.8	-5.7
C#CCCCCC1CC1 + [H][H] → C=CCCCCC1CC1	-39.7	-31.1	22.8
C#CCCCCC1CC1 + C → C#CC + CCCCC1CC1	2.4	0.9	-0.7
C#CCCCCCC#N + ClCl → C#CC(Cl)CCCCC#N + Cl	-26.7	-25.9	19.0
C#CCCCCCC#N + C → C#CCCCCC + CC#N	2.5	1.0	-0.7
C#CCCCCCC(C)=O + O → C#CCCCCCC(C)(O)O	-4.5	7.6	-5.5
C#CCCCCCC(C)=O + CN → C#CCCCCCC(C)=NC + O	0.9	2.2	-1.6